**Conformers of C[C@@H]1CO[C@H](C(=O)O)C1 (calculated, gas phase, atoms numbered as in the SMILES, hydrogens last, ±0.4 kJ/mol)**

conformer  shape                                                                ΔE (kJ/mol)
1          O4-C5-C6-O7 -174°; C5-C6-O8-H17 -3°; hydrogen bond O8-H···O4 1.90 Å  0.0
2          O4-C5-C6-O7 179°; C5-C6-O8-H17 2°; hydrogen bond O8-H···O4 1.90 Å    0.4
3          O4-C5-C6-O7 -23°; C5-C6-O8-H17 177°                                  6.4
4          O4-C5-C6-O7 143°; C5-C6-O8-H17 -178°                                 7.2
5          O4-C5-C6-O7 -20°; C5-C6-O8-H17 177°                                  9.9